Computed bonds broken and formed (isolated molecules, 298.15 K, bond dissociation enthalpies in kJ/mol, ±3 kJ/mol)

NC(=O)CCc1cccc(C(F)(F)F)c1 + ClCl -> Cl + NC(=O)CC(Cl)c1cccc(C(F)(F)F)c1: ΔH -119.9 kJ/mol
  broken: H-C in NC(=O)CCc1cccc(C(F)(F)F)c1 372.3, Cl-Cl in ClCl 242.0
  formed: H-Cl in Cl 431.1, C-Cl in NC(=O)CC(Cl)c1cccc(C(F)(F)F)c1 303.1